## Weakest bonds, computed (isolated molecules, 298.15 K, from a machine-learned potential, ±0.5 kcal/mol)

molecule                      weakest bond  bond dissociation enthalpy (kcal/mol)
COOc1cccc(CCc2ccccc2)c1       O-O           18.4
O=[N+]([O-])NC1CCCC(C2CC2)C1  N-N           51.6
N#CCCC(=O)OO[N+](=O)[O-]      N-O           29.2
COOCN                         O-O           39.0
NCCCCOO                       O-O           43.6
O=C(Cc1ccco1)OO               O-O           45.4
CC(=O)OC(C)OO                 O-O           45.0